**Conformers, computed (gas phase, atoms numbered as in the SMILES, hydrogens last, from a machine-learned potential, ±0.004 eV)**

**O=C(CCl)OC(=O)CCCl**

| conformer | shape | relative energy (eV) |
| --- | --- | --- |
| 1 | O1-C2-C3-Cl4 139°; O1-C2-O5-C6 140°; C2-O5-C6-O7 -18°; O5-C6-C8-C9 177°; C6-C8-C9-Cl10 -180° | 0.000 |
| 2 | O1-C2-C3-Cl4 139°; O1-C2-O5-C6 139°; C2-O5-C6-O7 -18°; O5-C6-C8-C9 159°; C6-C8-C9-Cl10 -71° | 0.007 |
| 3 | O1-C2-C3-Cl4 20°; O1-C2-O5-C6 145°; C2-O5-C6-O7 -14°; O5-C6-C8-C9 -48°; C6-C8-C9-Cl10 -57° | 0.047 |
| 4 | O1-C2-C3-Cl4 133°; O1-C2-O5-C6 137°; C2-O5-C6-O7 -11°; O5-C6-C8-C9 -69°; C6-C8-C9-Cl10 -70° | 0.053 |
| 5 | O1-C2-C3-Cl4 1°; O1-C2-O5-C6 -10°; C2-O5-C6-O7 144°; O5-C6-C8-C9 -147°; C6-C8-C9-Cl10 70° | 0.054 |

**O=C(CCl)OC(=O)CCF**

| conformer | shape | relative energy (eV) |
| --- | --- | --- |
| 1 | O1-C2-C3-Cl4 139°; O1-C2-O5-C6 140°; C2-O5-C6-O7 -18°; O5-C6-C8-C9 178°; C6-C8-C9-F10 -180° | 0.000 |
| 2 | O1-C2-C3-Cl4 138°; O1-C2-O5-C6 138°; C2-O5-C6-O7 -16°; O5-C6-C8-C9 -166°; C6-C8-C9-F10 71° | 0.008 |
| 3 | O1-C2-C3-Cl4 108°; O1-C2-O5-C6 -16°; C2-O5-C6-O7 141°; O5-C6-C8-C9 -147°; C6-C8-C9-F10 69° | 0.048 |
| 4 | O1-C2-C3-Cl4 -20°; O1-C2-O5-C6 -144°; C2-O5-C6-O7 11°; O5-C6-C8-C9 51°; C6-C8-C9-F10 55° | 0.052 |

**O=C(CCl)OC(=O)COc1ccccc1**

| conformer | shape | relative energy (eV) |
| --- | --- | --- |
| 1 | O1-C2-C3-Cl4 1°; O1-C2-O5-C6 29°; C2-O5-C6-O7 -141°; O5-C6-C8-O9 22°; C6-C8-O9-C10 69° | 0.000 |
| 2 | O1-C2-C3-Cl4 129°; O1-C2-O5-C6 25°; C2-O5-C6-O7 -137°; O5-C6-C8-O9 20°; C6-C8-O9-C10 70° | 0.052 |
| 3 | O1-C2-C3-Cl4 135°; O1-C2-O5-C6 142°; C2-O5-C6-O7 -18°; O5-C6-C8-O9 171°; C6-C8-O9-C10 -76° | 0.059 |
| 4 | O1-C2-C3-Cl4 2°; O1-C2-O5-C6 -111°; C2-O5-C6-O7 9°; O5-C6-C8-O9 33°; C6-C8-O9-C10 59° | 0.082 |
| 5 | O1-C2-C3-Cl4 2°; O1-C2-O5-C6 20°; C2-O5-C6-O7 38°; O5-C6-C8-O9 18°; C6-C8-O9-C10 68° | 0.085 |